# Tautomeric equilibria (calculated, gas phase, 298.15 K, ±0.4 kcal/mol)

tautomer A	tautomer B	ΔH (A to B) (kcal/mol)	ΔG (A to B) (kcal/mol)	B at equilibrium (%)
C=CC(O)CC=C1C=CC(=N)C=C1	C=CC(O)C=Cc1ccc(N)cc1	-16.9	-17.6	>99
C=CC(=O)CO	C=CC(O)C=O	5.5	5.7	<1
C=CC(O)=CO	C=CC(O)C=O	-0.9	-0.9	83
C=CC(O)CC(=C)O	C=CC(O)CC(C)=O	-11.9	-12.7	>99
C=CC(O)C=C(C)O	C=CC(O)CC(C)=O	-10.2	-10.7	>99
C=CC(O)OC(=C)O	C=CC(O)OC(C)=O	-27.7	-28.1	>99
C=CC(O)=[N+]([O-])O	C=CC(O)[N+](=O)[O-]	-3.9	-4.1	>99
CC#CC(O)C=CC=C(O)O	CC#CC(O)C=CCC(=O)O	-18.5	-19.7	>99
CC(O)C(O)=CC=C1CCC1	CC(=O)C(O)C=CC1CCC1	-7.5	-7.9	>99
CC(O)C(=O)CC=C1CCC1	CC(=O)C(O)C=CC1CCC1	-0.7	-1.0	85
C=C(O)C(=O)CCC1CCC1	CC(=O)C(O)C=CC1CCC1	5.3	4.3	<1
CC(=O)C(=O)CCC1CCC1	CC(=O)C(O)C=CC1CCC1	9.7	9.9	<1
C=C(O)C(=O)CCC=O	CC(=O)C(O)C=CC=O	5.0	4.2	<1
C=C(O)C(O)=CC=CO	CC(=O)C(O)C=CC=O	-13.3	-13.7	>99
CC(=O)C(=O)CC=CO	CC(=O)C(O)C=CC=O	3.1	2.5	1
CC(O)=C(O)C=CC=O	CC(=O)C(O)C=CC=O	-3.4	-3.7	>99